# Conformers (calculated, isolated molecules, atoms numbered as in the SMILES, hydrogens last, machine-learned potential, ±0.4 kJ/mol)

## OCN(Nc1nc(F)cc(F)n1)B(O)O

| conformer | shape | energy above the lowest (kJ/mol) |
| --- | --- | --- |
| 1 | H16-O1-C2-N3 156°; O1-C2-N3-N4 -63°; C2-N3-N4-C5 -73°; N3-N4-C5-N6 162°; C2-N3-B13-O14 -1° | 0.0 |
| 2 | H16-O1-C2-N3 36°; O1-C2-N3-N4 60°; C2-N3-N4-C5 -100°; N3-N4-C5-N6 -166°; C2-N3-B13-O14 174°; hydrogen bond O1-H···N12 2.29 Å | 6.7 |
| 3 | H16-O1-C2-N3 71°; O1-C2-N3-N4 -83°; C2-N3-N4-C5 -100°; N3-N4-C5-N6 21°; C2-N3-B13-O14 -7° | 7.2 |
| 4 | H16-O1-C2-N3 -153°; O1-C2-N3-N4 83°; C2-N3-N4-C5 105°; N3-N4-C5-N6 162°; C2-N3-B13-O14 -175° | 13.3 |

## C[Si](C)(CCCCc1cnncn1)N1CCO[C@H]2CCC[C@H]2C1

| conformer | shape | energy above the lowest (kJ/mol) |
| --- | --- | --- |
| 1 | C1-Si2-C4-C5 -164°; Si2-C4-C5-C6 -173°; C4-C5-C6-C7 174°; C5-C6-C7-C8 -67°; C6-C7-C8-C9 106° | 0.0 |
| 2 | C1-Si2-C4-C5 -70°; Si2-C4-C5-C6 177°; C4-C5-C6-C7 178°; C5-C6-C7-C8 -180°; C6-C7-C8-C9 -103° | 5.7 |
| 3 | C1-Si2-C4-C5 -167°; Si2-C4-C5-C6 175°; C4-C5-C6-C7 180°; C5-C6-C7-C8 -180°; C6-C7-C8-C9 -100° | 6.2 |
| 4 | C1-Si2-C4-C5 -180°; Si2-C4-C5-C6 -176°; C4-C5-C6-C7 68°; C5-C6-C7-C8 178°; C6-C7-C8-C9 -1° | 8.4 |
| 5 | C1-Si2-C4-C5 55°; Si2-C4-C5-C6 176°; C4-C5-C6-C7 -70°; C5-C6-C7-C8 -179°; C6-C7-C8-C9 92° | 9.3 |

## C=CC/C(S)=N/O

| conformer | shape | energy above the lowest (kJ/mol) |
| --- | --- | --- |
| 1 | C1-C2-C3-C4 121°; C2-C3-C4-S5 -59°; C3-C4-S5-H13 -175°; C4-N6-O7-H14 -179° | 0.0 |
| 2 | C1-C2-C3-C4 122°; C2-C3-C4-S5 -59°; C3-C4-S5-H13 6°; C4-N6-O7-H14 -180° | 0.3 |
| 3 | C1-C2-C3-C4 -122°; C2-C3-C4-S5 -69°; C3-C4-S5-H13 177°; C4-N6-O7-H14 -179° | 2.7 |
| 4 | C1-C2-C3-C4 11°; C2-C3-C4-S5 76°; C3-C4-S5-H13 179°; C4-N6-O7-H14 179° | 3.2 |
| 5 | C1-C2-C3-C4 11°; C2-C3-C4-S5 70°; C3-C4-S5-H13 -6°; C4-N6-O7-H14 179° | 4.4 |

14
C=CC/C(S)=N/O conformer 1, 0.0 kJ/mol
C -0.915 -1.718 1.766
C -0.887 -0.523 1.181
C 0.377 0.194 0.810
C 0.461 0.485 -0.662
S 0.411 -0.909 -1.723
N 0.563 1.712 -1.012
O 0.641 1.867 -2.406
H -0.001 -2.245 2.006
H -1.849 -2.199 2.019
H -1.815 -0.017 0.941
H 0.441 1.155 1.322
H 1.238 -0.408 1.104
H 0.614 -0.213 -2.847
H 0.720 2.819 -2.498

14
C=CC/C(S)=N/O conformer 2, 0.3 kJ/mol
C 0.125 2.454 -0.251
C -0.540 1.301 -0.207
C -0.052 0.032 -0.840
C 0.097 -1.092 0.147
S 1.174 -0.932 1.524
N -0.569 -2.162 -0.068
O -0.305 -3.116 0.926
H 1.075 2.533 -0.765
H -0.266 3.347 0.213
H -1.489 1.244 0.313
H -0.756 -0.315 -1.597
H 0.910 0.210 -1.324
H 1.448 0.354 1.273
H -0.852 -3.857 0.655

14
C=CC/C(S)=N/O conformer 3, 2.7 kJ/mol
C 2.467 -0.612 -0.351
C 1.483 -0.248 0.467
C 0.111 -0.857 0.433
C -0.966 0.163 0.191
S -1.257 1.298 1.497
N -1.571 0.122 -0.935
O -2.543 1.128 -1.057
H 3.443 -0.153 -0.293
H 2.320 -1.380 -1.099
H 1.656 0.529 1.203
H -0.097 -1.355 1.384
H 0.046 -1.598 -0.361
H -2.190 2.005 0.852
H -2.901 0.958 -1.931

14
C=CC/C(S)=N/O conformer 4, 3.2 kJ/mol
C 1.544 -1.168 0.738
C 0.527 -1.697 0.063
C -0.667 -0.942 -0.456
C -0.537 0.550 -0.391
S 0.494 1.294 -1.598
N -1.186 1.152 0.534
O -0.983 2.540 0.515
H 1.597 -0.109 0.952
H 2.355 -1.788 1.092
H 0.515 -2.763 -0.129
H -0.857 -1.235 -1.492
H -1.551 -1.218 0.120
H 0.286 2.549 -1.189
H -1.538 2.834 1.241

## C=CC/C(S)=N\O

| conformer | shape | energy above the lowest (kJ/mol) |
| --- | --- | --- |
| 1 | C1-C2-C3-C4 -118°; C2-C3-C4-S5 99°; C3-C4-S5-H13 -176°; C4-N6-O7-H14 -178° | 0.0 |
| 2 | C1-C2-C3-C4 -7°; C2-C3-C4-S5 -92°; C3-C4-S5-H13 178°; C4-N6-O7-H14 178° | 1.9 |
| 3 | C1-C2-C3-C4 -115°; C2-C3-C4-S5 -88°; C3-C4-S5-H13 174°; C4-N6-O7-H14 178° | 2.5 |
| 4 | C1-C2-C3-C4 -8°; C2-C3-C4-S5 -82°; C3-C4-S5-H13 26°; C4-N6-O7-H14 179° | 4.7 |

14
C=CC/C(S)=N\O conformer 1, 0.0 kJ/mol
C -1.651 -0.863 1.527
C -0.678 -0.900 0.620
C 0.521 0.005 0.653
C 0.564 0.879 -0.570
S -0.054 2.509 -0.370
N 0.980 0.526 -1.726
O 1.410 -0.820 -1.704
H -2.500 -1.528 1.465
H -1.621 -0.168 2.356
H -0.724 -1.595 -0.208
H 0.492 0.630 1.545
H 1.438 -0.586 0.670
H 0.095 2.849 -1.656
H 1.726 -0.938 -2.603

14
C=CC/C(S)=N\O conformer 2, 1.9 kJ/mol
C 0.762 -0.999 -1.444
C 0.091 0.145 -1.539
C -0.605 0.849 -0.404
C -0.617 0.062 0.872
S -2.019 -0.962 1.130
N 0.300 0.060 1.763
O 1.358 0.914 1.395
H 1.237 -1.434 -2.311
H 0.858 -1.525 -0.504
H 0.022 0.646 -2.497
H -0.112 1.803 -0.213
H -1.635 1.068 -0.693
H -1.583 -1.462 2.293
H 1.944 0.834 2.151

14
C=CC/C(S)=N\O conformer 3, 2.5 kJ/mol
C -1.854 -0.473 1.204
C -1.224 -0.673 0.049
C 0.259 -0.895 -0.058
C 0.918 0.227 -0.812
S 0.994 0.033 -2.557
N 1.392 1.300 -0.306
O 1.228 1.311 1.095
H -2.922 -0.315 1.238
H -1.314 -0.457 2.141
H -1.780 -0.667 -0.881
H 0.460 -1.829 -0.588
H 0.702 -0.956 0.933
H 1.497 1.251 -2.789
H 1.645 2.143 1.331

14
C=CC/C(S)=N\O conformer 4, 4.7 kJ/mol
C 0.325 1.299 1.314
C 0.075 1.418 0.012
C -0.099 0.276 -0.953
C 0.213 -1.062 -0.352
S 1.887 -1.604 -0.248
N -0.636 -1.911 0.087
O -1.955 -1.457 -0.086
H 0.422 2.173 1.940
H 0.430 0.332 1.789
H -0.030 2.405 -0.421
H -1.125 0.263 -1.317
H 0.551 0.429 -1.816
H 2.402 -0.369 -0.218
H -2.460 -2.192 0.269